## Geometry, computed (gas phase, Å, at the energy minimum)

38
C16H15N5O2
O -0.41 -0.67 0.82
H -0.61 -0.79 -1.85
O 2.60 0.91 -1.13
C 1.52 0.33 -1.10
C 0.84 -2.31 1.99
H -4.62 3.57 1.93
H 1.59 -0.40 1.32
H -2.40 -0.10 2.13
C -2.93 3.44 0.65
C -0.55 0.58 0.30
C -1.65 1.37 0.75
H -1.06 4.14 -1.18
H -0.08 -2.73 2.40
H 1.65 -2.48 2.71
C -0.92 3.15 -0.77
H 1.08 -2.83 1.07
N 3.82 -1.29 -1.57
C -2.55 0.89 1.73
H 4.09 -0.32 -1.54
C -3.79 2.96 1.60
C -1.83 2.66 0.20
N 2.64 -3.09 -1.52
C 0.15 -1.55 -1.84
H 0.85 2.74 -1.90
H -3.07 4.43 0.23
H 0.59 -3.60 -2.18
C 0.67 -0.83 1.75
C 0.31 1.06 -0.67
N 1.41 -1.02 -1.46
C -0.13 -2.80 -2.19
C -3.59 1.67 2.15
H -1.15 -3.01 -2.49
H 0.44 -0.29 2.66
C 2.57 -1.78 -1.53
N 4.68 -2.31 -1.59
H -4.28 1.30 2.89
C 0.13 2.37 -1.18
N 3.97 -3.39 -1.57

Structure: C=CN(C(=O)c1ccc2ccccc2c1OCC)c1nnn[nH]1

26
C8H14O4
C -1.35 0.87 2.17
H -1.90 -0.71 -1.82
H 2.48 -2.23 -1.86
H -1.64 1.07 -1.69
H 0.26 0.83 0.74
C 3.75 -0.70 -0.16
H -4.34 0.97 3.26
C -2.80 1.26 2.24
O -3.43 0.64 3.26
H -0.80 1.55 2.81
H 4.06 -1.74 -0.10
O -3.35 2.05 1.52
C 2.80 -0.31 -1.01
C 2.06 -1.23 -1.93
C -1.30 0.08 -1.37
H 2.52 0.74 -1.05
C -0.83 0.96 0.75
H 2.17 -0.89 -2.96
C 0.59 -1.30 -1.60
O -1.46 -0.07 0.01
H 4.25 -0.00 0.49
H 0.44 -1.63 -0.57
H -1.22 -0.14 2.56
H 0.07 -2.00 -2.26
H -1.07 1.93 0.32
O 0.03 0.00 -1.78

Structure: C=CCCOCOCCC(=O)O

21
C7H6F3NO4
H -0.58 -1.18 1.31
C 0.04 -0.41 -0.64
F -1.45 1.15 1.29
O -0.66 2.93 -1.70
C 0.24 1.08 -0.35
C -1.27 -0.47 -1.41
H -0.25 -2.39 0.10
C -0.19 1.52 1.03
H 0.81 -0.69 -1.37
C 1.49 -1.59 1.00
F 0.59 0.97 1.98
H 1.27 1.41 -0.49
H -2.29 1.03 -2.50
F -0.12 2.84 1.18
O 1.52 -2.34 2.12
O 2.47 -1.14 0.48
H 2.45 -2.41 2.37
C 0.09 -1.43 0.48
N -1.53 0.81 -1.87
C -0.67 1.77 -1.38
O -1.95 -1.44 -1.64

Structure: O=C(O)C[C@H]1C(=O)NC(=O)[C@H]1C(F)(F)F